Computed proton affinities (gas phase, 298.15 K, ±0.4 kcal/mol)

CCCN=CCN

ion formed: atom | proton affinity (kcal/mol)
- CCC[NH+]=CCN: N | 233.2
- CCCN=CC[NH3+]: N | 225.8

CCCN=CCS

- CCC[NH+]=CCS: N | 222.8

CCCN=CCSC

- CCC[NH+]=CCSC: N | 227.9